Vibrations, calculated (isolated molecules, harmonic):

CC(=O)[C@]12CCCO[C@H]1[C@H](CN[C@H]1CSCO[C@H]1C(C)C)CCC2, C19H33NO3S

Harmonic vibrations (cm^-1): 17, 27, 52, 70, 76, 80, 92, 106, 135, 163, 170, 174, 195, 209, 220, 230, 234, 239, 259, 273, 286, 297, 305, 320, 330, 356, 364, 378, 390, 396, 429, 456, 463, 478, 496, 517, 549, 571, 587, 606, 632, 638, 676, 733, 738, 770, 794, 810, 850, 865, 873, 875, 888, 900, 908, 917, 926, 932, 954, 968, 976, 984, 989, 1002, 1006, 1014, 1021, 1048, 1060, 1064, 1067, 1088, 1109, 1114, 1130, 1142, 1147, 1155, 1160, 1164, 1182, 1191, 1209, 1212, 1220, 1228, 1239, 1254, 1265, 1278, 1281, 1292, 1297, 1316, 1322, 1327, 1335, 1337, 1348, 1354, 1355, 1362, 1367, 1369, 1383, 1385, 1389, 1398, 1400, 1401, 1407, 1410, 1416, 1418, 1424, 1470, 1477, 1480, 1483, 1485, 1488, 1494, 1495, 1500, 1502, 1503, 1509, 1509, 1510, 1520, 1524, 1752, 2949, 2967, 2970, 3001, 3005, 3017, 3024, 3027, 3028, 3028, 3036, 3037, 3042, 3044, 3046, 3046, 3056, 3069, 3074, 3079, 3095, 3096, 3098, 3104, 3104, 3107, 3114, 3116, 3117, 3130, 3133, 3156, 3492
Zero-point energy: 319.0 kcal/mol
Entropy at 298.15 K (vibrations below 60 cm^-1 counted as 60): 674.9 J/(mol K)
Rotational constants (GHz): 0.357, 0.137, 0.127

c1cnc2conc2c1, C6H4N2O

Harmonic vibrations (cm^-1): 211, 252, 427, 442, 546, 567, 612, 625, 755, 758, 808, 829, 902, 931, 937, 960, 1000, 1007, 1146, 1157, 1247, 1299, 1386, 1412, 1448, 1450, 1564, 1596, 1667, 3170, 3201, 3221, 3285
Zero-point energy: 58.4 kcal/mol
Entropy at 298.15 K (vibrations below 60 cm^-1 counted as 60): 324.2 J/(mol K)
Rotational constants (GHz): 4.010, 1.722, 1.205